Reaction thermochemistry, computed (isolated molecules, 298.15 K, from a machine-learned potential, ±0.8 kcal/mol)

reaction: ΔH (kcal/mol) | ΔG (kcal/mol)
- CS(=O)(=O)c1ncc(S(=O)(=O)CNN)o1 + ClCl → CS(=O)(=O)c1ncc(S(=O)(=O)C(Cl)NN)o1 + Cl: -26.1 | -25.2
- N#CC1CCCC1C(F)(F)F + ClCl → N#CC1CCC(Cl)C1C(F)(F)F + Cl: -28.3 | -27.6
- C=C(C=CC(C)(C)C)C(F)F + C → C=C(C=CC(C)C)C(F)F + CC: 4.8 | 3.2
- COS(=O)(=O)c1cccc(N)c1 + ClCl → COS(=O)(=O)c1ccc(Cl)c(N)c1 + Cl: -29.9 | -29.3
- FC(F)N1c2ccccc2NC1F + O[N+](=O)[O-] → O=[N+]([O-])c1ccc2c(c1)NC(F)N2C(F)F + O: -30.8 | -29.5
- CC(C)(C)n1c(CCO)cc(C=O)c1CCO + C#N → CC(C)(C)n1c(CCO)cc(C(O)C#N)c1CCO: -6.6 | 4.5